## Bond strengths (calculated, gas phase, 298.15 K, from a machine-learned potential, ±0.02 eV)

### OCN1CCN(O)CC1

bond: radicals formed, bond dissociation enthalpy (eV)
- O-H: [O]CN1CCN(O)CC1 + [H] (hydrogen atom), 4.558
- C-H: OCN1C[CH]N(O)CC1 + [H] (hydrogen atom), 4.184
- C-H: O[CH]N1CCN(O)CC1 + [H] (hydrogen atom), 4.079
- C-H: OCN1[CH]CN(O)CC1 + [H] (hydrogen atom), 4.075
- C-O: [OH] (hydroxyl radical) + [CH2]N1CCN(O)CC1, 3.932
- C-N: [CH2]O + ON1CC[N]CC1, 3.566
- O-H: [O]N1CCN(CO)CC1 + [H] (hydrogen atom), 3.262
- N-O: OCN1CC[N]CC1 + [OH] (hydroxyl radical), 2.759

### C=C(C)C1CC1 (isopropenylcyclopropane)

- C-H: [CH]=C(C)C1CC1 + [H] (hydrogen atom), 4.857
- C-H: C=C(C)C1[CH]C1 + [H] (hydrogen atom), 4.711
- C-C: C=[C]C + [CH]1CC1, 4.666
- C-C: C=[C]C1CC1 + [CH3] (methyl radical), 4.253
- C-H: C=C(C)[C]1CC1 + [H] (hydrogen atom), 4.168
- C-H: [CH2]C(=C)C1CC1 + [H] (hydrogen atom), 3.870

### O=Cc1ccc(S)[nH]1

- C-H: O=Cc1c[c]c(S)[nH]1 + [H] (hydrogen atom), 5.213
- C-H: O=Cc1[c]cc(S)[nH]1 + [H] (hydrogen atom), 5.184
- C-C: [CH]=O (formyl radical) + Sc1cc[c][nH]1, 4.751
- C-S: O=Cc1cc[c][nH]1 + [SH] (sulfanyl radical), 4.094
- C-H: O=[C]c1ccc(S)[nH]1 + [H] (hydrogen atom), 3.999
- N-H: O=CC1=CC=C(S)[N]1 + [H] (hydrogen atom), 3.907
- S-H: O=Cc1ccc([S])[nH]1 + [H] (hydrogen atom), 3.174

### O=C(NCF)NCBr

- C-F: [CH2]NC(=O)NCBr + [F] (fluorine atom), 4.779
- N-H: O=C([N]CF)NCBr + [H] (hydrogen atom), 4.566
- N-H: O=C([N]CBr)NCF + [H] (hydrogen atom), 4.540
- C-H: O=C(N[CH]F)NCBr + [H] (hydrogen atom), 4.284
- C-N: [NH]C(=O)NCBr + [CH2]F, 4.223
- C-H: O=C(N[CH]Br)NCF + [H] (hydrogen atom), 4.192
- C-N: O=[C]NCF + [NH]CBr, 4.145
- C-N: O=[C]NCBr + [NH]CF, 4.144
- C-N: [NH]C(=O)NCF + [CH2]Br, 4.002
- C-Br: [CH2]NC(=O)NCF + [Br] (bromine atom), 2.833

### CSN1CCOC(S)C1

- C-H: CSN1C[CH]OC(S)C1 + [H] (hydrogen atom), 4.239
- C-H: [CH2]SN1CCOC(S)C1 + [H] (hydrogen atom), 4.144
- C-H: CSN1CCO[C](S)C1 + [H] (hydrogen atom), 4.124
- C-H: CSN1[CH]COC(S)C1 + [H] (hydrogen atom), 4.083
- C-H: CSN1[CH]C(S)OCC1 + [H] (hydrogen atom), 4.010
- S-H: CSN1CCOC([S])C1 + [H] (hydrogen atom), 3.823
- C-S: CSN1C[CH]OCC1 + [SH] (sulfanyl radical), 3.209
- N-S: C[S] + SC1C[N]CCO1, 2.708
- C-S: [CH3] (methyl radical) + [S]N1CCOC(S)C1, 2.547

### C#CCC=COC(C)=O

- C-H: [C]#CCC=COC(C)=O + [H] (hydrogen atom), 5.785
- C-H: C#CCC=[C]OC(C)=O + [H] (hydrogen atom), 4.925
- C-H: C#CC[C]=COC(C)=O + [H] (hydrogen atom), 4.869
- C-C: [C]#C + [CH2]C=COC(C)=O, 4.701
- C-O: [CH]=CCC#C + CC([O])=O, 4.361
- C-H: C#CCC=COC([CH2])=O + [H] (hydrogen atom), 4.266
- C-C: C#CCC=CO[C]=O + [CH3] (methyl radical), 4.092
- C-C: C#C[CH2] + [CH]=COC(C)=O, 3.971
- C-H: C#C[CH]C=COC(C)=O + [H] (hydrogen atom), 3.381
- C-O: C#CCC=C[O] + C[C]=O (acetyl radical), 3.199

### C=CCN=CC[N+](=O)[O-]

- C-H: [CH]=CCN=CC[N+](=O)[O-] + [H] (hydrogen atom), 4.851
- C-H: C=[C]CN=CC[N+](=O)[O-] + [H] (hydrogen atom), 4.741
- C-H: C=CCN=[C]C[N+](=O)[O-] + [H] (hydrogen atom), 4.286
- C-C: [CH]=NCC=C + [CH2][N+](=O)[O-], 3.830
- C-H: C=CCN=C[CH][N+](=O)[O-] + [H] (hydrogen atom), 3.830
- C-C: [CH]=C (vinyl radical) + [CH2]N=CC[N+](=O)[O-], 3.820
- C-H: C=C[CH]N=CC[N+](=O)[O-] + [H] (hydrogen atom), 3.349
- C-N: [CH2]C=C (allyl radical) + [N]=CC[N+](=O)[O-], 2.710
- C-N: [CH2]C=NCC=C + O=[N+][O-], 2.078

### CC(=O)C1CN1C(=O)O

- C-O: CC(=O)C1CN1[C]=O + [OH] (hydroxyl radical), 4.773
- O-H: CC(=O)C1CN1C([O])=O + [H] (hydrogen atom), 4.758
- C-H: CC(=O)C1[CH]N1C(=O)O + [H] (hydrogen atom), 4.602
- C-H: CC(=O)[C]1CN1C(=O)O + [H] (hydrogen atom), 4.389
- C-H: [CH2]C(=O)C1CN1C(=O)O + [H] (hydrogen atom), 4.307
- C-C: C[C]=O (acetyl radical) + O=C(O)N1[CH]C1, 3.903
- C-N: CC(=O)C1C[N]1 + O=[C]O, 3.810
- C-C: [CH3] (methyl radical) + O=[C]C1CN1C(=O)O, 3.782